Bond strengths, calculated (isolated molecules, 298.15 K, ±2 kJ/mol)

NCC=NC[N+](=O)[O-]

bond: radicals formed | bond dissociation enthalpy (kJ/mol)
C-N: [CH2]N=CCN + O=[N+][O-] | 202.5
C-N: [N]=CCN + [CH2][N+](=O)[O-] | 309.8
C-N: [NH2] + [CH2]C=NC[N+](=O)[O-] | 316.9
C-H: N[CH]C=NC[N+](=O)[O-] + [H] | 326.0
C-C: [CH2]N + [CH]=NC[N+](=O)[O-] | 358.8
C-H: NCC=N[CH][N+](=O)[O-] + [H] | 362.6
C-H: NC[C]=NC[N+](=O)[O-] + [H] | 409.4
N-H: [NH]CC=NC[N+](=O)[O-] + [H] | 422.9

N#CCS(N)(=O)=O

C-S: [CH2]C#N + N[S](=O)=O | 261.5
N-S: N#CC[S](=O)=O + [NH2] | 336.3
C-H: N#C[CH]S(N)(=O)=O + [H] | 404.4
N-H: N#CCS([NH])(=O)=O + [H] | 452.8
C-C: [C]#N + [CH2]S(N)(=O)=O | 491.5

O=C(O)C(CCCl)C(F)(F)F

C-Cl: [CH2]CC(C(=O)O)C(F)(F)F + [Cl] | 357.2
C-C: O=C(O)[CH]C(F)(F)F + [CH2]CCl | 371.3
C-C: O=[C]O + FC(F)(F)[CH]CCCl | 375.5
C-C: O=C(O)[CH]CCCl + F[C](F)F | 376.9
C-C: [CH2]C(C(=O)O)C(F)(F)F + [CH2]Cl | 377.6
C-H: O=C(O)[C](CCCl)C(F)(F)F + [H] | 406.0
C-H: O=C(O)C(C[CH]Cl)C(F)(F)F + [H] | 410.0
C-H: O=C(O)C([CH]CCl)C(F)(F)F + [H] | 423.0
C-O: O=[C]C(CCCl)C(F)(F)F + [OH] | 457.4
O-H: [O]C(=O)C(CCCl)C(F)(F)F + [H] | 465.4
C-F: O=C(O)C(CCCl)[C](F)F + [F] | 528.0

COCOc1cccc(Br)c1

C-O: [CH2]OC + [O]c1cccc(Br)c1 | 294.5
C-Br: COCOc1c[c]ccc1 + [Br] | 342.9
C-O: [CH3] + [O]COc1cccc(Br)c1 | 353.2
C-O: C[O] + [CH2]Oc1cccc(Br)c1 | 375.0
C-H: CO[CH]Oc1cccc(Br)c1 + [H] | 409.1
C-H: [CH2]OCOc1cccc(Br)c1 + [H] | 409.3
C-O: COC[O] + Brc1c[c]ccc1 | 421.0
C-H: COCOc1c[c]cc(Br)c1 + [H] | 471.2
C-H: COCOc1[c]ccc(Br)c1 + [H] | 476.7
C-H: COCOc1[c]c(Br)ccc1 + [H] | 479.1
C-H: COCOc1cc[c]c(Br)c1 + [H] | 480.8

C1Cc2onnc2CN1

C-H: [CH]1NCCc2onnc21 + [H] | 350.7
C-H: [CH]1CNCc2nnoc21 + [H] | 368.2
C-H: [CH]1Cc2onnc2CN1 + [H] | 387.4
N-H: C1Cc2onnc2C[N]1 + [H] | 404.8

FCOc1cccc(C2CC2)c1

C-O: [CH2]F + [O]c1cccc(C2CC2)c1 | 307.1
C-H: FCOc1cccc([C]2CC2)c1 + [H] | 408.3
C-O: [O]CF + [c]1cccc(C2CC2)c1 | 411.8
C-H: F[CH]Oc1cccc(C2CC2)c1 + [H] | 417.5
C-H: FCOc1cccc(C2[CH]C2)c1 + [H] | 452.7
C-H: FCOc1c[c]cc(C2CC2)c1 + [H] | 470.9
C-C: FCOc1c[c]ccc1 + [CH]1CC1 | 471.5
C-H: FCOc1cc[c]c(C2CC2)c1 + [H] | 472.9
C-H: FCOc1[c]c(C2CC2)ccc1 + [H] | 475.2
C-H: FCOc1[c]ccc(C2CC2)c1 + [H] | 476.3
C-F: [F] + [CH2]Oc1cccc(C2CC2)c1 | 482.7